Computed isomers (isolated molecules, 298.15 K):

C11H9NO5 (±0.3 kcal/mol)

isomer: relative enthalpy (kcal/mol)
O=CCOC(=O)/C=C\c1ccc([N+](=O)[O-])cc1: 3.5
O=CCOC(=O)/C=C/c1ccc([N+](=O)[O-])cc1: 0.0

C5H7BrO3 (±0.19 kcal/mol)

CO[C@@H]1C[C@@H](Br)C(=O)O1: 0.0
CO[C@@H]1C[C@H](Br)C(=O)O1: 0.8

C3H4ClF (±0.2 kcal/mol)

FC/C=C/Cl: 2.2
F[C@@H]1C[C@H]1Cl: 10.8
C=C[C@@H](F)Cl: 0.0
F/C=C\CCl: 0.9

C6H10OS (±0.18 kcal/mol)

CO/C(=C\S)C1CC1: 2.2
CO/C(=C/S)C1CC1: 0.0

C15H17ClF5NOS (±0.3 kcal/mol)

C[C@@H]1S[C@@H](Cl)C[C@@H](C(F)F)[C@]1(C)[C@@H](OC(F)(F)F)c1cccnc1: 2.6
C[C@@H]1S[C@@H](Cl)C[C@H](C(F)F)[C@]1(C)[C@H](OC(F)(F)F)c1cccnc1: 1.2
C[C@@H]1S[C@@H](Cl)C[C@@H](C(F)F)[C@]1(C)[C@H](OC(F)(F)F)c1cccnc1: 1.8
C[C@@H]1S[C@@H](Cl)C[C@H](C(F)F)[C@@]1(C)[C@H](OC(F)(F)F)c1cccnc1: 0.0

C5H8N2O3 (±0.2 kcal/mol)

C=C[C@@H](O)N/C=C/[N+](=O)[O-]: 3.7
C=C[C@@H](O)N/C=C\[N+](=O)[O-]: 0.0

C9H11NO3 (±0.6 kcal/mol)

Cc1ccc(COC[N+](=O)[O-])cc1: 73.8
N[C@@H](C(=O)OCO)c1ccccc1: 0.0
O=[N+]([O-])COCCc1ccccc1: 75.1

C6H8O4 (±0.2 kcal/mol)

O=C(O)/C=C/C(=O)CCO: 0.0
O=C(O)/C=C\C(=O)CCO: 3.0